Conformers, calculated (gas phase, atoms numbered as in the SMILES, hydrogens last, from a machine-learned potential, ±0.4 kJ/mol):

CN(C)[C@@H]1C[C@@H](SCBr)N[C@H]2CCNC[C@H]21:

| conformer | shape | energy above the lowest (kJ/mol) |
| --- | --- | --- |
| 1 | C1-N2-C4-C5 -179°; C5-C6-S7-C8 -151°; C6-S7-C8-Br9 -75°; N2 on C4 axial; S7 on C6 equatorial; C12 on C11 equatorial; C15 on C16 axial; N10 on C11 axial; C4 on C16 equatorial | 0.00 |
| 2 | C1-N2-C4-C5 -168°; C5-C6-S7-C8 -80°; C6-S7-C8-Br9 -69°; N2 on C4 axial; S7 on C6 equatorial; C12 on C11 equatorial; C15 on C16 axial; N10 on C11 axial; C4 on C16 equatorial | 0.29 |
| 3 | C1-N2-C4-C5 -70°; C5-C6-S7-C8 76°; C6-S7-C8-Br9 94°; N2 on C4 axial; S7 on C6 equatorial; C12 on C11 equatorial; C15 on C16 axial; N10 on C11 axial; C4 on C16 equatorial | 14.06 |
| 4 | C1-N2-C4-C5 -177°; C5-C6-S7-C8 -85°; C6-S7-C8-Br9 -177°; N2 on C4 axial; S7 on C6 equatorial; C12 on C11 equatorial; C15 on C16 axial; N10 on C11 axial; C4 on C16 equatorial | 14.85 |
| 5 | C1-N2-C4-C5 -67°; C5-C6-S7-C8 -105°; C6-S7-C8-Br9 68°; N2 on C4 axial; S7 on C6 equatorial; C12 on C11 equatorial; C15 on C16 axial; N10 on C11 axial; C4 on C16 equatorial | 14.90 |

CN(C)[C@@H]1C[C@H](SCBr)N[C@@H]2CCNC[C@H]12:

| conformer | shape | energy above the lowest (kJ/mol) |
| --- | --- | --- |
| 1 | C1-N2-C4-C5 -176°; C5-C6-S7-C8 173°; C6-S7-C8-Br9 175° | 0.00 |
| 2 | C1-N2-C4-C5 -176°; C5-C6-S7-C8 -61°; C6-S7-C8-Br9 93° | 2.15 |
| 3 | C1-N2-C4-C5 -180°; C5-C6-S7-C8 -75°; C6-S7-C8-Br9 -95° | 4.26 |
| 4 | C1-N2-C4-C5 -179°; C5-C6-S7-C8 84°; C6-S7-C8-Br9 72° | 7.61 |
| 5 | C1-N2-C4-C5 -90°; C5-C6-S7-C8 -62°; C6-S7-C8-Br9 92° | 9.35 |

CN(C)[C@@H]1C[C@H](SCBr)N[C@H]2CCNC[C@@H]21:

| conformer | shape | energy above the lowest (kJ/mol) |
| --- | --- | --- |
| 1 | C1-N2-C4-C5 -165°; C5-C6-S7-C8 162°; C6-S7-C8-Br9 78° | 0.00 |
| 2 | C1-N2-C4-C5 -74°; C5-C6-S7-C8 -69°; C6-S7-C8-Br9 87° | 0.96 |
| 3 | C1-N2-C4-C5 -44°; C5-C6-S7-C8 54°; C6-S7-C8-Br9 63° | 5.04 |
| 4 | C1-N2-C4-C5 -72°; C5-C6-S7-C8 147°; C6-S7-C8-Br9 70° | 11.20 |
| 5 | C1-N2-C4-C5 -72°; C5-C6-S7-C8 -77°; C6-S7-C8-Br9 -99° | 11.33 |

C(Cc1nnn[nH]1)C[C@@H]1CCSC[C@@H]2CCC[C@@H]2C1:

| conformer | shape | energy above the lowest (kJ/mol) |
| --- | --- | --- |
| 1 | C8-C1-C2-C3 47°; C1-C2-C3-N4 78°; C2-C1-C8-C9 54°; C1-C8-C9-C10 -159° | 0.00 |
| 2 | C8-C1-C2-C3 -55°; C1-C2-C3-N4 104°; C2-C1-C8-C9 -56°; C1-C8-C9-C10 -63° | 3.25 |
| 3 | C8-C1-C2-C3 64°; C1-C2-C3-N4 64°; C2-C1-C8-C9 -180°; C1-C8-C9-C10 -172° | 9.28 |
| 4 | C8-C1-C2-C3 64°; C1-C2-C3-N4 -101°; C2-C1-C8-C9 -173°; C1-C8-C9-C10 -64° | 11.31 |
| 5 | C8-C1-C2-C3 -52°; C1-C2-C3-N4 111°; C2-C1-C8-C9 -57°; C1-C8-C9-C10 -57° | 12.44 |